Conformers (computed, isolated molecules, atoms numbered as in the SMILES, hydrogens last, ±0.4 kJ/mol)

C[C@H]1C[C@@H](C(=O)OCBr)CCN1

conformer: shape | relative energy (kJ/mol)
- 1: C3-C4-C5-O6 99°; C4-C5-O7-C8 172°; C5-O7-C8-Br9 -85°; C1 on C2 equatorial; C5 on C4 equatorial | 0.00
- 2: C3-C4-C5-O6 8°; C4-C5-O7-C8 179°; C5-O7-C8-Br9 -85°; C1 on C2 equatorial; C5 on C4 equatorial | 1.09
- 3: C3-C4-C5-O6 -125°; C4-C5-O7-C8 176°; C5-O7-C8-Br9 -85°; C1 on C2 equatorial; C5 on C4 equatorial | 3.18
- 4: C3-C4-C5-O6 117°; C4-C5-O7-C8 179°; C5-O7-C8-Br9 -176°; C1 on C2 equatorial; C5 on C4 equatorial | 9.25
- 5: C3-C4-C5-O6 -117°; C4-C5-O7-C8 -179°; C5-O7-C8-Br9 179°; C1 on C2 equatorial; C5 on C4 equatorial | 11.97

C[C@H]1[C@H]([C@H](C(N)=O)N(C)c2c[nH]nn2)C[C@H]1C

- 1: C2-C3-C4-C5 -176°; C3-C4-C5-N6 144°; C4-C5-N6-H24 12°; C3-C4-N8-C9 62°; C4-N8-C10-C11 -166°; hydrogen bond N6-H···N14 2.26 Å | 0.00
- 2: C2-C3-C4-C5 -178°; C3-C4-C5-N6 -163°; C4-C5-N6-H24 -178°; C3-C4-N8-C9 48°; C4-N8-C10-C11 151° | 9.29
- 3: C2-C3-C4-C5 -169°; C3-C4-C5-N6 -47°; C4-C5-N6-H24 -16°; C3-C4-N8-C9 -153°; C4-N8-C10-C11 164°; hydrogen bond N6-H···N14 2.13 Å | 9.58
- 4: C2-C3-C4-C5 -165°; C3-C4-C5-N6 -49°; C4-C5-N6-H24 -172°; C3-C4-N8-C9 -152°; C4-N8-C10-C11 164°; hydrogen bond N6-H···N14 2.12 Å | 13.05
- 5: C2-C3-C4-C5 -175°; C3-C4-C5-N6 -159°; C4-C5-N6-H24 23°; C3-C4-N8-C9 -91°; C4-N8-C10-C11 -155° | 13.69

C[C@H]1[C@H]([C@H](C(N)=O)N(C)c2c[nH]nn2)C[C@@H]1C

- 1: C2-C3-C4-C5 -176°; C3-C4-C5-N6 144°; C4-C5-N6-H24 13°; C3-C4-N8-C9 62°; C4-N8-C10-C11 -166°; hydrogen bond N6-H···N14 2.27 Å | 0.00
- 2: C2-C3-C4-C5 -48°; C3-C4-C5-N6 -89°; C4-C5-N6-H24 -16°; C3-C4-N8-C9 -37°; C4-N8-C10-C11 -6° | 8.20
- 3: C2-C3-C4-C5 -171°; C3-C4-C5-N6 -46°; C4-C5-N6-H24 -17°; C3-C4-N8-C9 -153°; C4-N8-C10-C11 161°; hydrogen bond N6-H···N14 2.15 Å | 9.77
- 4: C2-C3-C4-C5 -72°; C3-C4-C5-N6 -157°; C4-C5-N6-H24 -178°; C3-C4-N8-C9 -79°; C4-N8-C10-C11 32° | 13.87

C[C@H]1[C@H]([C@@H](C(N)=O)N(C)c2c[nH]nn2)C[C@H]1C

- 1: C2-C3-C4-C5 74°; C3-C4-C5-N6 -143°; C4-C5-N6-H24 -169°; C3-C4-N8-C9 -59°; C4-N8-C10-C11 166°; hydrogen bond N6-H···N14 2.25 Å | 0.00
- 2: C2-C3-C4-C5 72°; C3-C4-C5-N6 -146°; C4-C5-N6-H24 -11°; C3-C4-N8-C9 -62°; C4-N8-C10-C11 166°; hydrogen bond N6-H···N14 2.25 Å | 1.62
- 3: C2-C3-C4-C5 72°; C3-C4-C5-N6 -152°; C4-C5-N6-H24 -170°; C3-C4-N8-C9 -52°; C4-N8-C10-C11 -176°; hydrogen bond N6-H···N14 2.18 Å | 4.82
- 4: C2-C3-C4-C5 79°; C3-C4-C5-N6 160°; C4-C5-N6-H24 -177°; C3-C4-N8-C9 -48°; C4-N8-C10-C11 26° | 12.11
- 5: C2-C3-C4-C5 52°; C3-C4-C5-N6 84°; C4-C5-N6-H24 175°; C3-C4-N8-C9 170°; C4-N8-C10-C11 -108° | 12.54

C[C@H]1[C@@H]([C@H](C(N)=O)N(C)c2c[nH]nn2)C[C@H]1C

- 1: C2-C3-C4-C5 -75°; C3-C4-C5-N6 144°; C4-C5-N6-H24 170°; C3-C4-N8-C9 58°; C4-N8-C10-C11 -164°; hydrogen bond N6-H···N14 2.25 Å | 0.00
- 2: C2-C3-C4-C5 -66°; C3-C4-C5-N6 -170°; C4-C5-N6-H24 174°; C3-C4-N8-C9 -82°; C4-N8-C10-C11 25° | 7.06
- 3: C2-C3-C4-C5 -73°; C3-C4-C5-N6 -155°; C4-C5-N6-H24 179°; C3-C4-N8-C9 50°; C4-N8-C10-C11 -30° | 8.26
- 4: C2-C3-C4-C5 -69°; C3-C4-C5-N6 -52°; C4-C5-N6-H24 -12°; C3-C4-N8-C9 -154°; C4-N8-C10-C11 167°; hydrogen bond N6-H···N14 2.10 Å | 10.87

C[C@H]1C[C@@H](C(C)(C)C)[C@H](Cl)C[C@H]1OCc1cnsc1

- 1: C3-C4-C5-C6 -154°; C11-C12-O13-C14 -64°; C12-O13-C14-C15 100°; O13-C14-C15-C16 56°; C1 on C2 equatorial; C5 on C4 equatorial; Cl10 on C9 equatorial; O13 on C12 axial | 0.00
- 2: C3-C4-C5-C6 -154°; C11-C12-O13-C14 -79°; C12-O13-C14-C15 -69°; O13-C14-C15-C16 129°; C1 on C2 equatorial; C5 on C4 equatorial; Cl10 on C9 equatorial; O13 on C12 axial | 0.45
- 3: C3-C4-C5-C6 84°; C11-C12-O13-C14 -111°; C12-O13-C14-C15 67°; O13-C14-C15-C16 64°; C1 on C2 equatorial; C5 on C4 equatorial; Cl10 on C9 equatorial; O13 on C12 axial | 2.57
- 4: C3-C4-C5-C6 -153°; C11-C12-O13-C14 -80°; C12-O13-C14-C15 177°; O13-C14-C15-C16 -85°; C1 on C2 equatorial; C5 on C4 equatorial; Cl10 on C9 equatorial; O13 on C12 axial | 2.61
- 5: C3-C4-C5-C6 -167°; C11-C12-O13-C14 -81°; C12-O13-C14-C15 -73°; O13-C14-C15-C16 -56° | 11.43